# Computed conformers (gas phase, atoms numbered as in the SMILES, hydrogens last, ±0.4 kJ/mol)

## C[C@@H](CCO)OC(=O)CC(=O)O

conformer  shape                                                                                                                                                     ΔE (kJ/mol)
1          C1-C2-C3-C4 -179°; C2-C3-C4-O5 61°; C3-C4-O5-H21 -79°; C1-C2-O6-C7 141°; C2-O6-C7-O8 1°; hydrogen bond O5-H···O8 2.06 Å; hydrogen bond O12-H···O8 1.78 Å  0.00
2          C1-C2-C3-C4 179°; C2-C3-C4-O5 -72°; C3-C4-O5-H21 -68°; C1-C2-O6-C7 144°; C2-O6-C7-O8 -7°; hydrogen bond O12-H···O8 1.76 Å                                 8.25
3          C1-C2-C3-C4 -176°; C2-C3-C4-O5 178°; C3-C4-O5-H21 174°; C1-C2-O6-C7 89°; C2-O6-C7-O8 -4°                                                                  10.77
4          C1-C2-C3-C4 52°; C2-C3-C4-O5 66°; C3-C4-O5-H21 -58°; C1-C2-O6-C7 68°; C2-O6-C7-O8 6°                                                                      11.86
5          C1-C2-C3-C4 -69°; C2-C3-C4-O5 -55°; C3-C4-O5-H21 -54°; C1-C2-O6-C7 154°; C2-O6-C7-O8 5°                                                                   13.56

## C[C@@H](CCO)OC(=O)CC(N)=O

conformer  shape                                                                                                                       ΔE (kJ/mol)
1          C1-C2-C3-C4 -177°; C2-C3-C4-O5 -75°; C3-C4-O5-H21 176°; C1-C2-O6-C7 145°; C2-O6-C7-O8 -8°; hydrogen bond N11-H···O8 1.96 Å  0.00
2          C1-C2-C3-C4 176°; C2-C3-C4-O5 -80°; C3-C4-O5-H21 49°; C1-C2-O6-C7 82°; C2-O6-C7-O8 -1°; hydrogen bond N11-H···O8 1.98 Å     0.71
3          C1-C2-C3-C4 -175°; C2-C3-C4-O5 177°; C3-C4-O5-H21 71°; C1-C2-O6-C7 83°; C2-O6-C7-O8 2°; hydrogen bond N11-H···O8 2.01 Å     3.17
4          C1-C2-C3-C4 63°; C2-C3-C4-O5 75°; C3-C4-O5-H21 -50°; C1-C2-O6-C7 83°; C2-O6-C7-O8 -1°; hydrogen bond N11-H···O8 1.97 Å      3.47
5          C1-C2-C3-C4 -68°; C2-C3-C4-O5 -178°; C3-C4-O5-H21 63°; C1-C2-O6-C7 156°; C2-O6-C7-O8 -1°; hydrogen bond N11-H···O8 2.00 Å   5.80

## C[C@@H](CCO)OC(=O)CCC#N

conformer  shape                                                                                                                     ΔE (kJ/mol)
1          C1-C2-C3-C4 -179°; C2-C3-C4-O5 60°; C3-C4-O5-H21 -79°; C1-C2-O6-C7 141°; C2-O6-C7-O8 3°; hydrogen bond O5-H···O8 2.01 Å   0.00
2          C1-C2-C3-C4 -179°; C2-C3-C4-O5 60°; C3-C4-O5-H21 -79°; C1-C2-O6-C7 139°; C2-O6-C7-O8 7°; hydrogen bond O5-H···O8 2.00 Å   3.21
3          C1-C2-C3-C4 55°; C2-C3-C4-O5 167°; C3-C4-O5-H21 -78°; C1-C2-O6-C7 157°; C2-O6-C7-O8 -8°; hydrogen bond O5-H···N12 2.19 Å  7.34
4          C1-C2-C3-C4 -177°; C2-C3-C4-O5 59°; C3-C4-O5-H21 69°; C1-C2-O6-C7 82°; C2-O6-C7-O8 -1°                                    11.86
5          C1-C2-C3-C4 -177°; C2-C3-C4-O5 62°; C3-C4-O5-H21 -178°; C1-C2-O6-C7 81°; C2-O6-C7-O8 0°                                   12.22

## C[C@@H](CCO)OC(=O)CCC(=O)O

conformer  shape                                                                                                                    ΔE (kJ/mol)
1          C1-C2-C3-C4 -179°; C2-C3-C4-O5 60°; C3-C4-O5-H22 -79°; C1-C2-O6-C7 142°; C2-O6-C7-O8 2°; hydrogen bond O5-H···O8 2.00 Å  0.00
2          C1-C2-C3-C4 178°; C2-C3-C4-O5 -78°; C3-C4-O5-H22 45°; C1-C2-O6-C7 79°; C2-O6-C7-O8 3°                                    3.70
3          C1-C2-C3-C4 180°; C2-C3-C4-O5 61°; C3-C4-O5-H22 -78°; C1-C2-O6-C7 138°; C2-O6-C7-O8 7°; hydrogen bond O5-H···O8 2.00 Å   4.62
4          C1-C2-C3-C4 51°; C2-C3-C4-O5 65°; C3-C4-O5-H22 -42°; C1-C2-O6-C7 148°; C2-O6-C7-O8 -4°                                   10.19
5          C1-C2-C3-C4 59°; C2-C3-C4-O5 178°; C3-C4-O5-H22 -178°; C1-C2-O6-C7 81°; C2-O6-C7-O8 0°                                   12.80

## C[C@@H](CCO)OC(=O)Cc1ccc(C#N)cc1

conformer  shape                                                                                                                    ΔE (kJ/mol)
1          C1-C2-C3-C4 -179°; C2-C3-C4-O5 60°; C3-C4-O5-H26 -79°; C1-C2-O6-C7 140°; C2-O6-C7-O8 4°; hydrogen bond O5-H···O8 2.01 Å  0.00
2          C1-C2-C3-C4 -179°; C2-C3-C4-O5 60°; C3-C4-O5-H26 -80°; C1-C2-O6-C7 143°; C2-O6-C7-O8 1°; hydrogen bond O5-H···O8 2.00 Å  2.35
3          C1-C2-C3-C4 177°; C2-C3-C4-O5 -81°; C3-C4-O5-H26 54°; C1-C2-O6-C7 81°; C2-O6-C7-O8 0°                                    7.52
4          C1-C2-C3-C4 -175°; C2-C3-C4-O5 63°; C3-C4-O5-H26 -178°; C1-C2-O6-C7 79°; C2-O6-C7-O8 4°                                  10.98
5          C1-C2-C3-C4 172°; C2-C3-C4-O5 -80°; C3-C4-O5-H26 45°; C1-C2-O6-C7 80°; C2-O6-C7-O8 -2°                                   11.33

## C[C@@H](CCO)OC(=O)Cc1cccs1

conformer  shape                                                                                                                    ΔE (kJ/mol)
1          C1-C2-C3-C4 -179°; C2-C3-C4-O5 60°; C3-C4-O5-H23 -79°; C1-C2-O6-C7 139°; C2-O6-C7-O8 6°; hydrogen bond O5-H···O8 1.99 Å  0.00
2          C1-C2-C3-C4 -179°; C2-C3-C4-O5 60°; C3-C4-O5-H23 -78°; C1-C2-O6-C7 142°; C2-O6-C7-O8 2°; hydrogen bond O5-H···O8 1.99 Å  3.91
3          C1-C2-C3-C4 176°; C2-C3-C4-O5 59°; C3-C4-O5-H23 -108°; C1-C2-O6-C7 90°; C2-O6-C7-O8 -9°                                  6.95
4          C1-C2-C3-C4 61°; C2-C3-C4-O5 73°; C3-C4-O5-H23 -53°; C1-C2-O6-C7 79°; C2-O6-C7-O8 2°                                     10.03
5          C1-C2-C3-C4 -176°; C2-C3-C4-O5 65°; C3-C4-O5-H23 -173°; C1-C2-O6-C7 78°; C2-O6-C7-O8 5°                                  12.23